**Conformers (computed, isolated molecules, atoms numbered as in the SMILES, hydrogens last, from a machine-learned potential, ±0.1 kcal/mol)**

NS(=O)(=O)c1ncccn1

| conformer | shape | ΔE (kcal/mol) |
| --- | --- | --- |
| 1 | H11-N1-S2-O3 -54°; N1-S2-C5-N6 -13° | 0.00 |
| 2 | H11-N1-S2-O3 2°; N1-S2-C5-N6 0° | 2.13 |

CN(C)[C@@H]1C[C@@H](C(F)(F)F)OC1=O

| conformer | shape | ΔE (kcal/mol) |
| --- | --- | --- |
| 1 | C1-N2-C4-C5 73°; C5-C6-C7-F8 54° | 0.00 |
| 2 | C1-N2-C4-C5 64°; C5-C6-C7-F8 179° | 0.75 |
| 3 | C1-N2-C4-C5 -177°; C5-C6-C7-F8 175° | 0.77 |
| 4 | C1-N2-C4-C5 -74°; C5-C6-C7-F8 178° | 1.03 |
| 5 | C1-N2-C4-C5 55°; C5-C6-C7-F8 -61° | 2.54 |

CN(C)[C@@H]1C[C@H](C(F)(F)F)OC1=O

| conformer | shape | ΔE (kcal/mol) |
| --- | --- | --- |
| 1 | C1-N2-C4-C5 -162°; C5-C6-C7-F8 -58° | 0.00 |
| 2 | C1-N2-C4-C5 -54°; C5-C6-C7-F8 61° | 0.69 |
| 3 | C1-N2-C4-C5 59°; C5-C6-C7-F8 -179° | 1.13 |
| 4 | C1-N2-C4-C5 166°; C5-C6-C7-F8 -180° | 2.62 |

CC(=O)O[C@@H](CN)Cc1ccc(F)cc1

| conformer | shape | ΔE (kcal/mol) |
| --- | --- | --- |
| 1 | C1-C2-O4-C5 178°; C2-O4-C5-C6 155°; O4-C5-C6-N7 64°; C5-C6-N7-H22 -65°; O4-C5-C8-C9 176° | 0.00 |
| 2 | C1-C2-O4-C5 -180°; C2-O4-C5-C6 87°; O4-C5-C6-N7 64°; C5-C6-N7-H22 -63°; O4-C5-C8-C9 178° | 0.84 |
| 3 | C1-C2-O4-C5 -179°; C2-O4-C5-C6 155°; O4-C5-C6-N7 59°; C5-C6-N7-H22 -53°; O4-C5-C8-C9 171° | 1.09 |
| 4 | C1-C2-O4-C5 179°; C2-O4-C5-C6 83°; O4-C5-C6-N7 -177°; C5-C6-N7-H22 74°; O4-C5-C8-C9 -65° | 1.26 |
| 5 | C1-C2-O4-C5 175°; C2-O4-C5-C6 91°; O4-C5-C6-N7 62°; C5-C6-N7-H22 178°; O4-C5-C8-C9 63° | 1.41 |